## Isomers (calculated, gas phase, 298.15 K)

### C4H6BClO4 (±1.9 kJ/mol)

{"isomer": "O=C(CCl)CC(=O)B(O)O", "relative_enthalpy_kj_per_mol": 37.9}
{"isomer": "O=C(/C=C(\\O)B(O)O)CCl", "relative_enthalpy_kj_per_mol": 12.0}
{"isomer": "O=C(Cl)CCC(=O)B(O)O", "relative_enthalpy_kj_per_mol": 0.0}

### C10H13NO2S2 (±3 kJ/mol)

{"isomer": "C=C[C@H](N/C=C\\S(C)(=O)=O)c1cccs1", "relative_enthalpy_kj_per_mol": 201.8}
{"isomer": "CN(C)c1cc(S(C)(=O)=O)cc2c1CS2", "relative_enthalpy_kj_per_mol": 178.1}
{"isomer": "O=S(=O)(NCS)c1cccc(C2CC2)c1", "relative_enthalpy_kj_per_mol": 162.5}
{"isomer": "C[S@](=O)COC(=S)Cc1ccc(N)cc1", "relative_enthalpy_kj_per_mol": 150.8}
{"isomer": "C=CCNS(=O)(=O)c1cccc(SC)c1", "relative_enthalpy_kj_per_mol": 139.8}
{"isomer": "O=S(=O)(c1ccccc1)[C@H]1CCNCS1", "relative_enthalpy_kj_per_mol": 93.3}
{"isomer": "O=S(=O)(c1cccnc1)[C@H]1CCCCS1", "relative_enthalpy_kj_per_mol": 92.6}
{"isomer": "C[S@](=O)CSC(=O)Cc1ccc(N)cc1", "relative_enthalpy_kj_per_mol": 88.1}
{"isomer": "O=S(=O)(N[C@H]1CCSC1)c1ccccc1", "relative_enthalpy_kj_per_mol": 59.4}
{"isomer": "CS[C@H]1C[C@H](S(N)(=O)=O)c2ccccc21", "relative_enthalpy_kj_per_mol": 17.8}
{"isomer": "COC(=O)CSSCc1ccc(N)cc1", "relative_enthalpy_kj_per_mol": 0.0}

### C14H12F2N6OS (±4 kJ/mol)

{"isomer": "C#C[C@H]1CCCc2nnnc(NC(=O)c3nsc(C(F)F)n3)c2C1", "relative_enthalpy_kj_per_mol": 14.0}
{"isomer": "N#CCC(=O)CCNc1nc(N(C#Cn2cccc2)C(F)F)ns1", "relative_enthalpy_kj_per_mol": 0.0}

### C14H14N2O (±3 kJ/mol)

{"isomer": "Nc1ccc(CC(=O)Cc2ccncc2)cc1", "relative_enthalpy_kj_per_mol": 57.2}
{"isomer": "O=C(NCCc1ccccc1)c1ccccn1", "relative_enthalpy_kj_per_mol": 7.1}
{"isomer": "NCNC(=O)c1cccc(-c2ccccc2)c1", "relative_enthalpy_kj_per_mol": 0.0}

### C9H13P (±0.8 kJ/mol)

{"isomer": "C#C/C=C(/C1CC1)P(C)C", "relative_enthalpy_kj_per_mol": 3.4}
{"isomer": "C#C/C=C(\\C1CC1)P(C)C", "relative_enthalpy_kj_per_mol": 0.0}

### C14H31N3OSi (±1.2 kJ/mol)

{"isomer": "CO[C@]1(CN[C@@H]2CCCCN2)CCN[C@H]1[Si](C)(C)C", "relative_enthalpy_kj_per_mol": 7.0}
{"isomer": "CO[C@]1(CN[C@H]2CCCCN2)CCN[C@@H]1[Si](C)(C)C", "relative_enthalpy_kj_per_mol": 0.7}
{"isomer": "CO[C@]1(CN[C@@H]2CCCCN2)CCN[C@@H]1[Si](C)(C)C", "relative_enthalpy_kj_per_mol": 0.0}